Computed bond lengths and angles (isolated molecules, atoms numbered as in the SMILES, hydrogens last)

**NC(=O)N1CCC(Cc2ccccc2)CC1**

bond	length (Å)
N1-C2	1.389
C2=O3	1.219
C2-N4	1.374
N4-C5	1.457
C5-C6	1.525
C6-C7	1.527
C7-C8	1.531
C8-C9	1.504
C9:C10	1.394
C10:C11	1.392
C11:C12	1.390
C12:C13	1.392
C13:C14	1.389
C7-C15	1.527
C15-C16	1.523
C16-N4	1.458
C14:C9	1.396

angle	value (degrees)
N1-C2-O3	121.0
N1-C2-N4	115.8
O3-C2-N4	123.1
C2-N4-C5	122.4
C2-N4-C16	116.3
C5-N4-C16	112.7
N4-C5-C6	111.1
C5-C6-C7	110.9
C6-C7-C8	112.0
C6-C7-C15	109.9
C8-C7-C15	111.2
C7-C8-C9	113.0
C8-C9-C10	121.4
C8-C9-C14	120.1

**C=C[C@H](N/C=C/B(O)O)[C@@H]1CO1**

bond	length (Å)
C1=C2	1.331
C2-C3	1.505
C3-N4	1.450
N4-C5	1.370
C5=C6	1.349
C6-B7	1.536
B7-O8	1.370
B7-O9	1.375
C3-C10	1.512
C10-C11	1.458
C11-O12	1.438
O12-C10	1.430

angle	value (degrees)
C1-C2-C3	123.6
C2-C3-N4	112.4
C2-C3-C10	110.2
N4-C3-C10	109.3
C3-N4-C5	120.0
N4-C5-C6	126.7
C5-C6-B7	120.3
C6-B7-O8	119.8
C6-B7-O9	123.6
O8-B7-O9	116.6
C3-C10-C11	122.6
C3-C10-O12	115.3
C11-C10-O12	59.7
C10-C11-O12	59.2

**C=C[C@H](N/C=C\B(O)O)[C@@H]1CO1**

bond	length (Å)
C1=C2	1.331
C2-C3	1.505
C3-N4	1.447
N4-C5	1.363
C5=C6	1.356
C6-B7	1.534
B7-O8	1.373
B7-O9	1.375
C3-C10	1.512
C10-C11	1.459
C11-O12	1.437
O12-C10	1.428

angle	value (degrees)
C1-C2-C3	123.6
C2-C3-N4	112.2
C2-C3-C10	110.2
N4-C3-C10	109.7
C3-N4-C5	120.3
N4-C5-C6	126.7
C5-C6-B7	124.6
C6-B7-O8	124.2
C6-B7-O9	119.6
O8-B7-O9	116.3
C3-C10-C11	122.5
C3-C10-O12	115.5
C11-C10-O12	59.7
C10-C11-O12	59.1